One bond to hydrogen stretched or pressed, calculated positions (Å) and forces (eV/Å, ±0.009). Atoms in the order of the SMILES, hydrogens last

| molecule | bond | relaxed length (Å) | length (Å) | force on H, away from its neighbour (eV/Å) | energy above the relaxed shape (eV) |
| --- | --- | --- | --- | --- | --- |
| CS/C=C/C=N/CC#N | C1–H12 | 1.086 | 1.412 | -4.619 | 1.017 |
| C#CCc1ccc(C2CCC2)o1 | C3–H15 | 1.092 | 1.005 | 3.637 | 0.145 |

CS/C=C/C=N/CC#N

17
positions, forces
C 1.294 3.707 1.107 1.894 3.251 -0.676
S 1.528 2.720 -0.381 0.112 0.203 -0.036
C 0.689 1.274 0.077 -0.008 0.026 0.045
C 0.558 0.197 -0.716 -0.006 -0.015 -0.009
C -0.155 -0.975 -0.256 0.014 0.015 -0.027
N -0.288 -2.010 -0.991 0.004 0.020 0.016
C -1.013 -3.118 -0.394 0.022 -0.027 -0.007
C -2.200 -3.445 -1.193 -0.035 -0.012 -0.025
N -3.148 -3.706 -1.801 0.027 0.009 0.016
H 1.726 3.209 1.971 0.171 0.233 -0.023
H 0.240 3.913 1.273 0.080 0.268 -0.054
H 1.975 4.925 0.890 -2.237 -3.975 0.727
H 0.257 1.271 1.072 -0.012 -0.009 0.022
H 0.973 0.166 -1.715 -0.003 -0.001 0.009
H -0.574 -0.929 0.757 -0.006 -0.003 0.011
H -1.336 -2.919 0.633 -0.003 0.002 0.015
H -0.367 -3.997 -0.384 -0.015 0.015 -0.003

C#CCc1ccc(C2CCC2)o1

24
positions, forces
C 1.360 3.351 -3.743 -0.018 -0.014 0.017
C 0.649 2.810 -2.936 0.057 -0.004 -0.089
C -0.207 2.153 -1.953 1.017 -2.306 -2.284
C 0.495 1.038 -1.255 0.075 -0.077 -0.058
C 1.730 0.493 -1.358 -0.030 0.014 -0.002
C 1.776 -0.566 -0.392 0.025 -0.021 0.029
C 0.569 -0.585 0.227 0.014 -0.001 -0.011
C -0.013 -1.404 1.306 0.002 -0.003 0.012
C -0.623 -0.701 2.547 -0.015 0.002 -0.001
C -1.710 -1.797 2.577 0.022 -0.004 0.009
C -1.390 -2.085 1.095 -0.020 -0.006 -0.012
O -0.230 0.397 -0.297 -0.027 0.018 0.014
H 1.982 3.830 -4.457 0.002 0.004 -0.002
H -1.102 1.770 -2.448 0.018 -0.058 -0.059
H -0.519 2.827 -1.276 -1.121 2.443 2.450
H 2.501 0.811 -2.036 0.009 -0.001 -0.008
H 2.600 -1.224 -0.180 -0.011 0.006 -0.004
H 0.729 -2.140 1.616 0.003 -0.003 0.000
H -1.044 0.261 2.260 0.003 0.001 0.007
H 0.016 -0.574 3.418 -0.003 -0.003 0.000
H -1.413 -2.629 3.214 -0.003 0.007 -0.007
H -2.724 -1.498 2.829 -0.003 -0.002 -0.002
H -2.009 -1.479 0.434 0.000 -0.001 -0.001
H -1.394 -3.116 0.750 0.003 0.008 0.004